# Electron affinities of radicals (computed, gas phase, 298.15 K, from a machine-learned potential, ±0.6 kcal/mol)

radical: anion, electron affinity (kcal/mol)
C=CCCC([O])c1ccc(N)cc1: C=CCCC([O-])c1ccc(N)cc1, 51.6
C=CCCC(O)c1ccc([NH])cc1: C=CCCC(O)c1ccc([NH-])cc1, 42.8